Tautomers, calculated (isolated molecules, 298.15 K, ±1.5 kJ/mol):

tautomer A	tautomer B	ΔH (A to B) (kJ/mol)	ΔG (A to B) (kJ/mol)	B at equilibrium (%)
CC(=O)[SiH2]CS	C=C(O)[SiH2]CS	25.2	29.3	<1
CCC[SiH2]CC(C)=O	C=C(O)C[SiH2]CCC	52.9	53.9	<1
CCC[SiH2]CC(C)=O	CCC[SiH2]C=C(C)O	38.9	38.9	<1